# Conformers of C#Cc1ccc(O)c(Br)c1 (calculated, isolated molecules, atoms numbered as in the SMILES, hydrogens last, from a machine-learned potential, ±0.1 kcal/mol)

conformer  shape              energy above the lowest (kcal/mol)
1          C5-C6-O7-H14 180°  0.00
2          C5-C6-O7-H14 1°    3.34